**Computed bond strengths (isolated molecules, 298.15 K, ±0.019 eV)**

**Cc1cc(S)n[nH]1**

bond: radicals formed; bond dissociation enthalpy (eV)
S-H: Cc1cc([S])n[nH]1 + [H]; 3.492
C-H: [CH2]c1cc(S)n[nH]1 + [H]; 3.896
C-S: Cc1c[c]n[nH]1 + [SH]; 3.992
N-H: CC1=CC(S)=N[N]1 + [H]; 4.193
C-C: [CH3] + Sc1c[c][nH]n1; 4.830
C-H: Cc1[c]c(S)n[nH]1 + [H]; 5.251

**Clc1cc(Br)[nH]n1**

C-Br: Clc1c[c][nH]n1 + [Br]; 3.710
C-Cl: [Cl] + Brc1c[c]n[nH]1; 4.303
N-H: ClC1=N[N]C(Br)=C1 + [H]; 4.423
C-H: Clc1[c]c(Br)[nH]n1 + [H]; 5.335

**Clc1cc(Br)n[nH]1**

C-Br: Clc1c[c]n[nH]1 + [Br]; 3.652
C-Cl: [Cl] + Brc1c[c][nH]n1; 4.343
N-H: ClC1=CC(Br)=N[N]1 + [H]; 4.407
C-H: Clc1[c]c(Br)n[nH]1 + [H]; 5.335

**Clc1cc(C2CC2)n[nH]1**

N-H: ClC1=CC(C2CC2)=N[N]1 + [H]; 4.264
C-Cl: [Cl] + [c]1cc(C2CC2)n[nH]1; 4.361
C-H: Clc1cc([C]2CC2)n[nH]1 + [H]; 4.391
C-H: Clc1cc(C2[CH]C2)n[nH]1 + [H]; 4.712
C-C: Clc1c[c]n[nH]1 + [CH]1CC1; 5.146
C-H: Clc1[c]c(C2CC2)n[nH]1 + [H]; 5.261

**Clc1cc(Cl)[nH]n1**

C-Cl: [Cl] + Clc1c[c]n[nH]1; 4.303
C-Cl: Clc1c[c][nH]n1 + [Cl]; 4.344
N-H: ClC1=CC(Cl)=N[N]1 + [H]; 4.400
C-H: Clc1[c]c(Cl)[nH]n1 + [H]; 5.339

**FC(F)(F)c1cc(-c2ccccc2)n[nH]1**

N-H: FC(F)(F)C1=CC(c2ccccc2)=N[N]1 + [H]; 4.424
C-H: FC(F)(F)c1cc(-c2[c]cccc2)n[nH]1 + [H]; 4.874
C-H: FC(F)(F)c1cc(-c2c[c]ccc2)n[nH]1 + [H]; 4.888
C-H: FC(F)(F)c1cc(-c2cc[c]cc2)n[nH]1 + [H]; 4.901
C-C: F[C](F)F + [c]1cc(-c2ccccc2)n[nH]1; 4.968
C-F: [F] + F[C](F)c1cc(-c2ccccc2)n[nH]1; 5.180
C-H: FC(F)(F)c1[c]c(-c2ccccc2)n[nH]1 + [H]; 5.246
C-C: FC(F)(F)c1c[c]n[nH]1 + [c]1ccccc1; 5.413

**FC(F)(F)c1cc(Br)n[nH]1**

C-Br: FC(F)(F)c1c[c]n[nH]1 + [Br]; 3.668
N-H: FC(F)(F)C1=CC(Br)=N[N]1 + [H]; 4.644
C-C: F[C](F)F + Brc1c[c][nH]n1; 4.929
C-F: [F] + F[C](F)c1cc(Br)n[nH]1; 5.177
C-H: FC(F)(F)c1[c]c(Br)n[nH]1 + [H]; 5.328